**Bonds broken and formed (computed, gas phase, 298.15 K, bond dissociation enthalpies in kJ/mol, from a machine-learned potential, ±3 kJ/mol)**

Fc1ccc(-c2ccc(F)cc2)cc1 + hydrogen sulfide (S) -> Fc1ccc(-c2ccc(S)cc2)cc1 + hydrogen fluoride (F)
Broken: C-F in Fc1ccc(-c2ccc(F)cc2)cc1 530, S-H in hydrogen sulfide (S) 380
Formed: C-S in Fc1ccc(-c2ccc(S)cc2)cc1 368, F-H in hydrogen fluoride (F) 570
ΔH = 910 - 938 = -28 kJ/mol